Interaction energies, calculated (gas phase, molecules kept rigid in the shapes that they have in contact, zero with the same shapes far apart, ±0.1 kcal/mol)

C#CC[C@@H]1CS1 and CO, S···H:

{"distance_angstrom": 2.03, "energy_kcal_per_mol": -2.1}
{"distance_angstrom": 2.23, "energy_kcal_per_mol": -5.1}
{"distance_angstrom": 2.43, "energy_kcal_per_mol": -5.8}
{"distance_angstrom": 2.63, "energy_kcal_per_mol": -5.4}
{"distance_angstrom": 2.83, "energy_kcal_per_mol": -4.7}
{"distance_angstrom": 3.13, "energy_kcal_per_mol": -3.5}
{"distance_angstrom": 3.43, "energy_kcal_per_mol": -2.5}
{"distance_angstrom": 3.93, "energy_kcal_per_mol": -1.4}
{"distance_angstrom": 4.43, "energy_kcal_per_mol": -0.9}
{"distance_angstrom": 5.43, "energy_kcal_per_mol": -0.3}
{"distance_angstrom": 6.43, "energy_kcal_per_mol": -0.2}
{"distance_angstrom": 8.43, "energy_kcal_per_mol": -0.1}

ClCC/C=C/Br and CN, Cl···N:

{"distance_angstrom": 3.21, "energy_kcal_per_mol": -3.7}
{"distance_angstrom": 3.41, "energy_kcal_per_mol": -4.8}
{"distance_angstrom": 3.61, "energy_kcal_per_mol": -5.1}
{"distance_angstrom": 3.81, "energy_kcal_per_mol": -4.9}
{"distance_angstrom": 4.01, "energy_kcal_per_mol": -4.6}
{"distance_angstrom": 4.31, "energy_kcal_per_mol": -4.0}
{"distance_angstrom": 4.61, "energy_kcal_per_mol": -3.4}
{"distance_angstrom": 5.11, "energy_kcal_per_mol": -2.5}
{"distance_angstrom": 5.61, "energy_kcal_per_mol": -1.7}
{"distance_angstrom": 6.61, "energy_kcal_per_mol": -0.8}
{"distance_angstrom": 7.61, "energy_kcal_per_mol": -0.3}
{"distance_angstrom": 9.61, "energy_kcal_per_mol": 0.0}

ClC1=CCCC1 and CC#N, Cl···C:

{"distance_angstrom": 3.38, "energy_kcal_per_mol": -2.7}
{"distance_angstrom": 3.58, "energy_kcal_per_mol": -4.6}
{"distance_angstrom": 3.78, "energy_kcal_per_mol": -5.0}
{"distance_angstrom": 3.98, "energy_kcal_per_mol": -4.8}
{"distance_angstrom": 4.18, "energy_kcal_per_mol": -4.2}
{"distance_angstrom": 4.48, "energy_kcal_per_mol": -3.4}
{"distance_angstrom": 4.78, "energy_kcal_per_mol": -2.6}
{"distance_angstrom": 5.28, "energy_kcal_per_mol": -1.7}
{"distance_angstrom": 5.78, "energy_kcal_per_mol": -1.2}
{"distance_angstrom": 6.78, "energy_kcal_per_mol": -0.6}
{"distance_angstrom": 7.78, "energy_kcal_per_mol": -0.3}
{"distance_angstrom": 9.78, "energy_kcal_per_mol": -0.1}